## Bonds broken and formed, calculated (isolated molecules, 298.15 K, bond dissociation enthalpies in kJ/mol, ±2 kJ/mol)

Sc1ccn[nH]1 + F -> Fc1ccn[nH]1 + S: ΔH 48.8 kJ/mol
  broken: C-S in Sc1ccn[nH]1 394.6, F-H in F 570.3
  formed: C-F in Fc1ccn[nH]1 535.6, S-H in S 380.5

c1cc(C2CC2)n[nH]1 + BrBr -> Brc1cc(C2CC2)n[nH]1 + Br: ΔH -32.7 kJ/mol
  broken: C-H in c1cc(C2CC2)n[nH]1 499.2, Br-Br in BrBr 192.5
  formed: C-Br in Brc1cc(C2CC2)n[nH]1 359.7, H-Br in Br 364.7

c1cc(C2CO2)[nH]n1 + S -> SC1CO1 + c1cn[nH]c1: ΔH 38.0 kJ/mol
  broken: C-C in c1cc(C2CO2)[nH]n1 488.9, S-H in S 380.5
  formed: C-S in SC1CO1 330.7, C-H in c1cn[nH]c1 500.7

CCc1cccc(F)c1 + BrBr -> Fc1cccc(CCBr)c1 + Br: ΔH -45.3 kJ/mol
  broken: C-H in CCc1cccc(F)c1 426.1, Br-Br in BrBr 192.5
  formed: C-Br in Fc1cccc(CCBr)c1 299.2, H-Br in Br 364.7

CCc1cccc(O)c1 + ClCl -> CCl + Oc1cccc(CCl)c1: ΔH -82.4 kJ/mol
  broken: C-C in CCc1cccc(O)c1 324.3, Cl-Cl in ClCl 242.0
  formed: C-Cl in CCl 349.7, C-Cl in Oc1cccc(CCl)c1 299.0

CSc1cccc(F)c1 + Cl -> CSc1cccc(F)c1Cl + [H][H]: ΔH 81.1 kJ/mol
  broken: C-H in CSc1cccc(F)c1 480.2, Cl-H in Cl 431.1
  formed: C-Cl in CSc1cccc(F)c1Cl 394.8, H-H in [H][H] 435.4